Bond strengths, computed (gas phase, 298.15 K, machine-learned potential, ±0.5 kcal/mol)

**O=C(CBr)OCF**

bond  radicals formed       bond dissociation enthalpy (kcal/mol)
C-Br  [CH2]C(=O)OCF + [Br]  62.3
C-C   O=[C]OCF + [CH2]Br    88.9
C-O   O=[C]CBr + [O]CF      91.9
C-H   O=C([CH]Br)OCF + [H]  92.8
C-O   [O]C(=O)CBr + [CH2]F  94.0
C-H   O=C(CBr)O[CH]F + [H]  102.3
C-F   [CH2]OC(=O)CBr + [F]  114.8

**O=C(CBr)OCOc1ccccc1**

bond  radicals formed               bond dissociation enthalpy (kcal/mol)
C-Br  [CH2]C(=O)OCOc1ccccc1 + [Br]  62.8
C-O   [CH2]OC(=O)CBr + [O]c1ccccc1  69.2
C-C   O=[C]OCOc1ccccc1 + [CH2]Br    88.6
C-O   [O]C(=O)CBr + [CH2]Oc1ccccc1  90.3
C-H   O=C([CH]Br)OCOc1ccccc1 + [H]  93.8
C-O   O=[C]CBr + [O]COc1ccccc1      94.8
C-H   O=C(CBr)O[CH]Oc1ccccc1 + [H]  99.0
C-O   [O]COC(=O)CBr + [c]1ccccc1    99.8
C-H   O=C(CBr)OCOc1c[c]ccc1 + [H]   112.5
C-H   O=C(CBr)OCOc1[c]cccc1 + [H]   113.0
C-H   O=C(CBr)OCOc1cc[c]cc1 + [H]   113.7

**O=C(CBr)OCc1ccccc1**

bond  radicals formed              bond dissociation enthalpy (kcal/mol)
C-Br  [CH2]C(=O)OCc1ccccc1 + [Br]  63.0
C-O   [O]C(=O)CBr + [CH2]c1ccccc1  77.2
C-H   O=C(CBr)O[CH]c1ccccc1 + [H]  86.7
C-C   O=[C]OCc1ccccc1 + [CH2]Br    89.0
C-H   O=C([CH]Br)OCc1ccccc1 + [H]  93.1
C-O   O=[C]CBr + [O]Cc1ccccc1      97.9
C-C   [CH2]OC(=O)CBr + [c]1ccccc1  102.2
C-H   O=C(CBr)OCc1c[c]ccc1 + [H]   112.7
C-H   O=C(CBr)OCc1cc[c]cc1 + [H]   112.7
C-H   O=C(CBr)OCc1[c]cccc1 + [H]   112.9

**O=C(CBr)OCc1ccncc1**

bond  radicals formed              bond dissociation enthalpy (kcal/mol)
C-Br  [CH2]C(=O)OCc1ccncc1 + [Br]  63.0
C-O   [O]C(=O)CBr + [CH2]c1ccncc1  77.3
C-H   O=C(CBr)O[CH]c1ccncc1 + [H]  86.7
C-C   O=[C]OCc1ccncc1 + [CH2]Br    89.6
C-H   O=C([CH]Br)OCc1ccncc1 + [H]  93.2
C-O   O=[C]CBr + [O]Cc1ccncc1      97.4
C-C   [CH2]OC(=O)CBr + [c]1ccncc1  101.3
C-H   O=C(CBr)OCc1c[c]ncc1 + [H]   107.5
C-H   O=C(CBr)OCc1[c]cncc1 + [H]   113.5

**O=C(CC(F)(F)F)OCBr**

bond  radicals formed              bond dissociation enthalpy (kcal/mol)
C-Br  [CH2]OC(=O)CC(F)(F)F + [Br]  67.6
C-O   [O]C(=O)CC(F)(F)F + [CH2]Br  87.7
C-C   [CH2]C(=O)OCBr + F[C](F)F    92.2
C-C   O=[C]OCBr + [CH2]C(F)(F)F    92.7
C-O   O=[C]CC(F)(F)F + [O]CBr      95.6
C-H   O=C(CC(F)(F)F)O[CH]Br + [H]  99.5
C-H   O=C([CH]C(F)(F)F)OCBr + [H]  101.8
C-F   O=C(C[C](F)F)OCBr + [F]      126.2

**O=C(CC(F)(F)F)OCC(F)(F)F**

bond  radicals formed                    bond dissociation enthalpy (kcal/mol)
C-O   [O]C(=O)CC(F)(F)F + [CH2]C(F)(F)F  89.1
C-C   [CH2]C(=O)OCC(F)(F)F + F[C](F)F    92.9
C-C   O=[C]OCC(F)(F)F + [CH2]C(F)(F)F    93.4
C-C   [CH2]OC(=O)CC(F)(F)F + F[C](F)F    96.2
C-O   O=[C]CC(F)(F)F + [O]CC(F)(F)F      99.3
C-H   O=C([CH]C(F)(F)F)OCC(F)(F)F + [H]  100.3
C-H   O=C(CC(F)(F)F)O[CH]C(F)(F)F + [H]  100.5
C-F   O=C(CC(F)(F)F)OC[C](F)F + [F]      126.7
C-F   O=C(C[C](F)F)OCC(F)(F)F + [F]      126.7